Calculated conformers of COc1ccc([C@H](N[SiH3])C(=O)O)cc1 (gas phase, atoms numbered as in the SMILES, hydrogens last, from a machine-learned potential, ±0.1 kcal/mol):

conformer: shape, energy above the lowest (kcal/mol)
- 1: C1-O2-C3-C4 180°; C5-C6-C7-N8 -140°; C6-C7-N8-Si9 59°; C6-C7-C10-O11 108°; C7-C10-O12-H25 177°, 0.00
- 2: C1-O2-C3-C4 -180°; C5-C6-C7-N8 72°; C6-C7-N8-Si9 160°; C6-C7-C10-O11 96°; C7-C10-O12-H25 177°, 1.60
- 3: C1-O2-C3-C4 -179°; C5-C6-C7-N8 -108°; C6-C7-N8-Si9 144°; C6-C7-C10-O11 -74°; C7-C10-O12-H25 6°, 2.54